**Tautomers, calculated (gas phase, 298.15 K, from a machine-learned potential, ±2 kJ/mol)**

tautomer A: tautomer B, ΔH (A to B) (kJ/mol), ΔG (A to B) (kJ/mol), B at equilibrium (%)
O=C(NCS)NCS: OC(=NCS)NCS, 64.1, 63.2, <1
O=C(NCS)NC[N+](=O)[O-]: O=[N+]([O-])CNC(O)=NCS, 59.0, 61.3, <1
O=C(NCS)NC[N+](=O)[O-]: [O-][N+](O)=CNC(O)=NCS, 111.8, 111.2, <1
O=C(NCS)NC[N+](=O)[O-]: O=[N+]([O-])CN=C(O)NCS, 57.2, 60.8, <1
O=C(NCS)NC[N+](=O)[O-]: O=C(NC=[N+]([O-])O)NCS, 43.4, 41.9, <1
O=C(NC[N+](=O)[O-])NCC(F)(F)F: [O-][N+](O)=CN=C(O)NCC(F)(F)F, 70.9, 73.8, <1
O=C(NC[N+](=O)[O-])NCC(F)(F)F: O=[N+]([O-])CNC(O)=NCC(F)(F)F, 66.5, 69.9, <1
O=C(NC[N+](=O)[O-])NCC(F)(F)F: O=C(NC=[N+]([O-])O)NCC(F)(F)F, 43.5, 41.7, <1
O=C(NC[N+](=O)[O-])NCC(F)(F)F: [O-][N+](O)=CNC(O)=NCC(F)(F)F, 112.9, 113.4, <1
O=C(NCc1ccccc1)NCC1CC1: OC(=NCC1CC1)NCc1ccccc1, 73.3, 75.6, <1
O=C(NCc1ccccc1)NCC1CC1: OC(=NCc1ccccc1)NCC1CC1, 70.2, 70.3, <1
O=C(NCc1ccccc1)NC[N+](=O)[O-]: O=[N+]([O-])CNC(O)=NCc1ccccc1, 63.8, 65.8, <1
O=C(NCc1ccccc1)NC[N+](=O)[O-]: O=[N+]([O-])CN=C(O)NCc1ccccc1, 60.1, 63.3, <1
O=C(NCc1ccccc1)NC[N+](=O)[O-]: [O-][N+](O)=CN=C(O)NCc1ccccc1, 73.9, 74.1, <1
O=C(NCc1ccccc1)NC[N+](=O)[O-]: O=C(NC=[N+]([O-])O)NCc1ccccc1, 46.4, 45.5, <1
O=C(O)CNC(=O)NCBr: OC(O)=CN=C(O)NCBr, 142.4, 142.7, <1
O=C(O)CNC(=O)NCBr: OC(O)=CNC(O)=NCBr, 135.4, 140.0, <1
O=C(O)CNC(=O)NCBr: O=C(O)CNC(O)=NCBr, 55.6, 55.4, <1
O=C(O)CNC(=O)NCBr: O=C(NC=C(O)O)NCBr, 84.6, 87.3, <1